## Conformers, computed (gas phase, atoms numbered as in the SMILES, hydrogens last, machine-learned potential, ±0.4 kJ/mol)

### Cc1ccc(/C=C\[C@@H]2C[C@@H]2C(N)=O)cc1

conformer: shape | ΔE (kJ/mol)
1: C4-C5-C6-C7 -40°; C6-C7-C8-C9 -163°; C9-C10-C11-N12 165°; C10-C11-N12-H27 172° | 0.00
2: C4-C5-C6-C7 -140°; C6-C7-C8-C9 130°; C9-C10-C11-N12 164°; C10-C11-N12-H27 28° | 1.72
3: C4-C5-C6-C7 38°; C6-C7-C8-C9 131°; C9-C10-C11-N12 167°; C10-C11-N12-H27 168° | 1.81
4: C4-C5-C6-C7 -141°; C6-C7-C8-C9 131°; C9-C10-C11-N12 166°; C10-C11-N12-H27 27° | 1.93

### Cc1ccc(/C=C\[C@@H]2C[C@H]2C(N)=O)cc1

1: C4-C5-C6-C7 36°; C6-C7-C8-C9 119°; C9-C10-C11-N12 -149°; C10-C11-N12-H27 -21° | 0.00
2: C4-C5-C6-C7 37°; C6-C7-C8-C9 117°; C9-C10-C11-N12 -151°; C10-C11-N12-H27 -20° | 0.03
3: C4-C5-C6-C7 -144°; C6-C7-C8-C9 116°; C9-C10-C11-N12 -151°; C10-C11-N12-H27 -21° | 0.25
4: C4-C5-C6-C7 149°; C6-C7-C8-C9 -170°; C9-C10-C11-N12 -152°; C10-C11-N12-H27 176° | 0.64
5: C4-C5-C6-C7 150°; C6-C7-C8-C9 -48°; C9-C10-C11-N12 -147°; C10-C11-N12-H27 6° | 6.57

### N#CCO/C=C/N

1: C2-C3-O4-C5 70°; C3-O4-C5-C6 -1°; C5-C6-N7-H12 11° | 0.00
2: C2-C3-O4-C5 -65°; C3-O4-C5-C6 -123°; C5-C6-N7-H12 15° | 1.09
3: C2-C3-O4-C5 70°; C3-O4-C5-C6 -113°; C5-C6-N7-H12 146° | 2.13
4: C2-C3-O4-C5 74°; C3-O4-C5-C6 -7°; C5-C6-N7-H12 -14° | 2.63
5: C2-C3-O4-C5 179°; C3-O4-C5-C6 2°; C5-C6-N7-H12 11° | 4.16

### CN(C)c1ccc(CC#N)cc1

1: C1-N2-C4-C5 163°; C6-C7-C8-C9 -136° | 0.00
2: C1-N2-C4-C5 -164°; C6-C7-C8-C9 90° | 0.92